Conformers (calculated, isolated molecules, atoms numbered as in the SMILES, hydrogens last, ±0.004 eV):

CN(C)[C@@]1(Cc2nccnn2)CNC[C@@H](C#N)[C@H]2CCC[C@H]21:

| conformer | shape | energy above the lowest (eV) |
| --- | --- | --- |
| 1 | C1-N2-C4-C5 44°; N2-C4-C5-C6 66°; C4-C5-C6-N7 -101° | 0.000 |
| 2 | C1-N2-C4-C5 78°; N2-C4-C5-C6 -60°; C4-C5-C6-N7 109° | 0.034 |
| 3 | C1-N2-C4-C5 52°; N2-C4-C5-C6 58°; C4-C5-C6-N7 74°; hydrogen bond N13-H···N7 2.27 Å | 0.034 |
| 4 | C1-N2-C4-C5 -50°; N2-C4-C5-C6 -56°; C4-C5-C6-N7 108° | 0.060 |

CN(C)[C@@]1(Cl)[C@@H](C[C@@H](Cc2nnn[nH]2)C(=O)n2cccn2)C[C@@H]1Br:

| conformer | shape | energy above the lowest (eV) |
| --- | --- | --- |
| 1 | C1-N2-C4-Cl5 -59°; C4-C6-C7-C8 174°; C6-C7-C8-C9 68°; C7-C8-C9-C10 44°; C8-C9-C10-N11 -107°; hydrogen bond N14-H···O16 2.13 Å | 0.000 |
| 2 | C1-N2-C4-Cl5 -59°; C4-C6-C7-C8 -165°; C6-C7-C8-C9 -64°; C7-C8-C9-C10 -171°; C8-C9-C10-N11 102°; hydrogen bond N14-H···O16 2.22 Å | 0.143 |
| 3 | C1-N2-C4-Cl5 -61°; C4-C6-C7-C8 -174°; C6-C7-C8-C9 173°; C7-C8-C9-C10 42°; C8-C9-C10-N11 -114°; hydrogen bond N14-H···O16 2.06 Å | 0.281 |
| 4 | C1-N2-C4-Cl5 78°; C4-C6-C7-C8 -80°; C6-C7-C8-C9 179°; C7-C8-C9-C10 -64°; C8-C9-C10-N11 -49° | 0.307 |

CN(C)[C@@]1(Cl)[C@@H](C[C@@H](Cc2nnn[nH]2)C(=O)n2cccn2)C[C@H]1Br:

| conformer | shape | energy above the lowest (eV) |
| --- | --- | --- |
| 1 | C1-N2-C4-Cl5 71°; C4-C6-C7-C8 -74°; C6-C7-C8-C9 175°; C7-C8-C9-C10 -99°; C8-C9-C10-N11 118°; hydrogen bond N14-H···N21 2.23 Å | 0.000 |
| 2 | C1-N2-C4-Cl5 59°; C4-C6-C7-C8 170°; C6-C7-C8-C9 61°; C7-C8-C9-C10 -101°; C8-C9-C10-N11 115°; hydrogen bond N14-H···N21 2.20 Å | 0.109 |
| 3 | C1-N2-C4-Cl5 -64°; C4-C6-C7-C8 158°; C6-C7-C8-C9 55°; C7-C8-C9-C10 -177°; C8-C9-C10-N11 103°; hydrogen bond N14-H···O16 2.20 Å | 0.121 |
| 4 | C1-N2-C4-Cl5 -61°; C4-C6-C7-C8 47°; C6-C7-C8-C9 141°; C7-C8-C9-C10 70°; C8-C9-C10-N11 111° | 0.192 |
| 5 | C1-N2-C4-Cl5 -180°; C4-C6-C7-C8 -50°; C6-C7-C8-C9 162°; C7-C8-C9-C10 -91°; C8-C9-C10-N11 109° | 0.206 |

CN(C)[C@@]1(Cl)CCC[C@@H](C#N)N[C@H]1NO:

| conformer | shape | energy above the lowest (eV) |
| --- | --- | --- |
| 1 | C1-N2-C4-Cl5 57°; N12-C13-N14-O15 63°; C13-N14-O15-H32 101° | 0.000 |
| 2 | C1-N2-C4-Cl5 67°; N12-C13-N14-O15 -131°; C13-N14-O15-H32 -102° | 0.032 |
| 3 | C1-N2-C4-Cl5 58°; N12-C13-N14-O15 -86°; C13-N14-O15-H32 98°; hydrogen bond N14-H···N2 2.15 Å | 0.051 |
| 4 | C1-N2-C4-Cl5 176°; N12-C13-N14-O15 -47°; C13-N14-O15-H32 -121°; hydrogen bond N12-H···O15 2.14 Å | 0.104 |
| 5 | C1-N2-C4-Cl5 -77°; N12-C13-N14-O15 71°; C13-N14-O15-H32 -101° | 0.124 |